Vibrations, calculated (gas phase, harmonic)

**Cl[C@H]1CCC[C@H](Cl)C1, C6H10Cl2**

Vibrational wavenumbers, cm⁻¹: 107, 138, 230, 266, 302, 344, 395, 440, 479, 590, 685, 769, 848, 878, 894, 912, 930, 1008, 1054, 1075, 1118, 1123, 1167, 1204, 1244, 1270, 1297, 1304, 1338, 1348, 1381, 1390, 1397, 1397, 1478, 1485, 1496, 1506, 3026, 3037, 3040, 3052, 3096, 3098, 3101, 3108, 3110, 3118
Zero-point energy: 95.9 kcal/mol
Entropy at 298.15 K (vibrations below 60 cm^-1 counted as 60): 367.9 J/(mol K)
Rotational constants (GHz): 2.287, 0.922, 0.767

**Cl[C@H]1CCC[C@@H](Cl)C1, C6H10Cl2**

Vibrational wavenumbers, cm⁻¹: 129, 141, 181, 275, 315, 337, 350, 440, 446, 499, 749, 778, 867, 873, 890, 932, 955, 994, 1053, 1089, 1122, 1147, 1168, 1205, 1247, 1269, 1298, 1298, 1324, 1361, 1378, 1381, 1389, 1389, 1489, 1493, 1497, 1511, 3030, 3044, 3045, 3053, 3072, 3076, 3093, 3105, 3107, 3120
Zero-point energy: 95.8 kcal/mol
Entropy at 298.15 K (vibrations below 60 cm^-1 counted as 60): 370.3 J/(mol K)
Rotational constants (GHz): 2.361, 0.816, 0.632

**C[Si](C)(C)CC(=O)/C=C(/O)C(=O)O, C8H14O4Si**

Vibrational wavenumbers, cm⁻¹: 18, 35, 49, 102, 132, 141, 156, 162, 166, 177, 198, 215, 215, 254, 279, 317, 399, 416, 445, 536, 558, 606, 654, 681, 687, 702, 719, 732, 737, 762, 800, 811, 814, 837, 865, 873, 884, 888, 984, 1053, 1074, 1134, 1211, 1274, 1293, 1296, 1302, 1326, 1365, 1455, 1456, 1457, 1460, 1469, 1471, 1474, 1476, 1553, 1629, 1702, 1791, 2802, 3028, 3029, 3031, 3057, 3109, 3112, 3114, 3115, 3116, 3120, 3125, 3185, 3536
Zero-point energy: 133.3 kcal/mol
Entropy at 298.15 K (vibrations below 60 cm^-1 counted as 60): 525.8 J/(mol K)
Rotational constants (GHz): 1.394, 0.343, 0.313

**C#Cc1cocc1S(C)(=O)=O, C7H6O3S**

Vibrational wavenumbers, cm⁻¹: 51, 95, 122, 165, 182, 222, 293, 314, 331, 388, 448, 514, 529, 578, 610, 612, 627, 666, 678, 782, 803, 850, 895, 977, 980, 1081, 1109, 1183, 1201, 1238, 1294, 1354, 1375, 1386, 1460, 1465, 1564, 1605, 2182, 3058, 3164, 3176, 3294, 3300, 3462
Zero-point energy: 73.9 kcal/mol
Entropy at 298.15 K (vibrations below 60 cm^-1 counted as 60): 419.7 J/(mol K)
Rotational constants (GHz): 1.365, 0.969, 0.648

**NC(=O)c1cc([N+](=O)[O-])c2nc[nH]c2c1, C8H6N4O3**

Vibrational wavenumbers, cm⁻¹: 39, 51, 102, 130, 145, 205, 250, 292, 332, 347, 357, 395, 447, 473, 485, 535, 547, 603, 629, 648, 691, 744, 775, 778, 798, 817, 895, 913, 925, 932, 943, 1036, 1098, 1110, 1117, 1207, 1246, 1292, 1330, 1364, 1382, 1401, 1421, 1468, 1518, 1544, 1592, 1618, 1633, 1685, 1756, 3211, 3224, 3257, 3603, 3676, 3736
Zero-point energy: 92.6 kcal/mol
Entropy at 298.15 K (vibrations below 60 cm^-1 counted as 60): 456.1 J/(mol K)
Rotational constants (GHz): 0.856, 0.515, 0.325

**O=C(Nc1ccccc1)C1Cc2ccccc2C1, C16H15NO**

Vibrational wavenumbers, cm⁻¹: 19, 38, 43, 45, 122, 127, 204, 225, 258, 294, 336, 375, 379, 414, 426, 489, 503, 517, 566, 588, 595, 624, 645, 704, 715, 735, 757, 765, 772, 811, 848, 848, 863, 883, 902, 921, 935, 955, 982, 984, 1002, 1005, 1013, 1027, 1043, 1051, 1052, 1109, 1111, 1159, 1172, 1173, 1178, 1187, 1199, 1221, 1236, 1269, 1290, 1300, 1304, 1341, 1344, 1352, 1356, 1358, 1475, 1482, 1493, 1496, 1517, 1535, 1580, 1630, 1648, 1653, 1655, 1749, 3040, 3041, 3093, 3093, 3127, 3161, 3178, 3182, 3185, 3194, 3194, 3207, 3210, 3255, 3580
Zero-point energy: 171.1 kcal/mol
Entropy at 298.15 K (vibrations below 60 cm^-1 counted as 60): 503.6 J/(mol K)
Rotational constants (GHz): 0.716, 0.285, 0.229